## Conformers, computed (isolated molecules, atoms numbered as in the SMILES, hydrogens last, ±0.4 kJ/mol)

### C/C(=N/c1ccc(CN)cc1)NC(=O)[C@@]1(F)N[C@@H]1F

conformer,shape,ΔE (kJ/mol)
1,C2-N3-C4-C5 105°; C6-C7-C8-N9 -42°; C7-C8-N9-H27 177°; C1-C2-N12-C13 -3°; C2-N12-C13-O14 0°,0.00
2,C2-N3-C4-C5 104°; C6-C7-C8-N9 40°; C7-C8-N9-H27 66°; C1-C2-N12-C13 -1°; C2-N12-C13-O14 -1°,0.30
3,C2-N3-C4-C5 -86°; C6-C7-C8-N9 87°; C7-C8-N9-H27 -58°; C1-C2-N12-C13 1°; C2-N12-C13-O14 0°,0.74
4,C2-N3-C4-C5 -80°; C6-C7-C8-N9 -87°; C7-C8-N9-H27 58°; C1-C2-N12-C13 -3°; C2-N12-C13-O14 -1°,0.99
5,C2-N3-C4-C5 -90°; C6-C7-C8-N9 43°; C7-C8-N9-H27 66°; C1-C2-N12-C13 -2°; C2-N12-C13-O14 -1°,22.33

### C/C(=N\c1ccc(CN)cc1)NC(=O)[C@@]1(F)N[C@H]1F

conformer,shape,ΔE (kJ/mol)
1,C2-N3-C4-C5 114°; C6-C7-C8-N9 41°; C7-C8-N9-H27 -177°; C1-C2-N12-C13 -1°; C2-N12-C13-O14 0°,0.00
2,C2-N3-C4-C5 88°; C6-C7-C8-N9 134°; C7-C8-N9-H27 178°; C1-C2-N12-C13 -2°; C2-N12-C13-O14 0°,0.14
3,C2-N3-C4-C5 93°; C6-C7-C8-N9 -88°; C7-C8-N9-H27 57°; C1-C2-N12-C13 -5°; C2-N12-C13-O14 1°,0.62
4,C2-N3-C4-C5 109°; C6-C7-C8-N9 -93°; C7-C8-N9-H27 -58°; C1-C2-N12-C13 4°; C2-N12-C13-O14 3°; hydrogen bond N12-H···N17 2.23 Å,5.99
5,C2-N3-C4-C5 98°; C6-C7-C8-N9 45°; C7-C8-N9-H27 64°; C1-C2-N12-C13 3°; C2-N12-C13-O14 3°; hydrogen bond N12-H···N17 2.22 Å,6.15

### CS[C@@]1(NCC#Cc2cccc(C)c2)C[C@@H](C)C[C@@H]1S

conformer,shape,ΔE (kJ/mol)
1,C1-S2-C3-N4 39°; S2-C3-N4-C5 59°; C3-N4-C5-C6 90°; C18-C19-S20-H43 -42°,0.00
2,C1-S2-C3-N4 59°; S2-C3-N4-C5 51°; C3-N4-C5-C6 -94°; C18-C19-S20-H43 -38°,5.67
3,C1-S2-C3-N4 -49°; S2-C3-N4-C5 -65°; C3-N4-C5-C6 -176°; C18-C19-S20-H43 -43°,6.80
4,C1-S2-C3-N4 -171°; S2-C3-N4-C5 67°; C3-N4-C5-C6 -166°; C18-C19-S20-H43 -41°,8.85
5,C1-S2-C3-N4 92°; S2-C3-N4-C5 -55°; C3-N4-C5-C6 -179°; C18-C19-S20-H43 -141°,9.61

### CS[C@@]1(NCC#Cc2cccc(C)c2)C[C@@H](C)C[C@H]1S

conformer,shape,ΔE (kJ/mol)
1,C1-S2-C3-N4 32°; S2-C3-N4-C5 61°; C3-N4-C5-C6 -162°; C18-C19-S20-H43 54°,0.00
2,C1-S2-C3-N4 33°; S2-C3-N4-C5 59°; C3-N4-C5-C6 87°; C18-C19-S20-H43 54°,4.40
3,C1-S2-C3-N4 32°; S2-C3-N4-C5 76°; C3-N4-C5-C6 -65°; C18-C19-S20-H43 54°,5.49
4,C1-S2-C3-N4 36°; S2-C3-N4-C5 60°; C3-N4-C5-C6 -164°; C18-C19-S20-H43 -153°,6.00
5,C1-S2-C3-N4 59°; S2-C3-N4-C5 71°; C3-N4-C5-C6 84°; C18-C19-S20-H43 -52°,8.35

### CS[C@@]1(NCC#Cc2cccc(C)c2)C[C@H](C)C[C@@H]1S

conformer,shape,ΔE (kJ/mol)
1,C1-S2-C3-N4 -60°; S2-C3-N4-C5 -50°; C3-N4-C5-C6 -60°; C18-C19-S20-H43 169°,0.00
2,C1-S2-C3-N4 35°; S2-C3-N4-C5 58°; C3-N4-C5-C6 -159°; C18-C19-S20-H43 160°,0.33
3,C1-S2-C3-N4 -51°; S2-C3-N4-C5 -53°; C3-N4-C5-C6 173°; C18-C19-S20-H43 -142°,4.12
4,C1-S2-C3-N4 57°; S2-C3-N4-C5 71°; C3-N4-C5-C6 76°; C18-C19-S20-H43 -49°,4.64
5,C1-S2-C3-N4 96°; S2-C3-N4-C5 -55°; C3-N4-C5-C6 -62°; C18-C19-S20-H43 166°,5.87

### CS[C@@]1(NCC#Cc2cccc(C)c2)C[C@H](C)C[C@H]1S

conformer,shape,ΔE (kJ/mol)
1,C1-S2-C3-N4 32°; S2-C3-N4-C5 61°; C3-N4-C5-C6 -161°; C18-C19-S20-H43 55°,0.00
2,C1-S2-C3-N4 32°; S2-C3-N4-C5 60°; C3-N4-C5-C6 87°; C18-C19-S20-H43 54°,3.79
3,C1-S2-C3-N4 -97°; S2-C3-N4-C5 57°; C3-N4-C5-C6 -178°; C18-C19-S20-H43 55°,5.55
4,C1-S2-C3-N4 50°; S2-C3-N4-C5 59°; C3-N4-C5-C6 -86°; C18-C19-S20-H43 -151°,12.07
5,C1-S2-C3-N4 56°; S2-C3-N4-C5 66°; C3-N4-C5-C6 175°; C18-C19-S20-H43 153°,14.17